Proton affinities, calculated (isolated molecules, 298.15 K, from a machine-learned potential, ±0.6 kcal/mol)

**NC(=O)c1cccc(C(N)=O)c1**

{"ion_formed": "NC(=O)c1cccc(C(N)=[OH+])c1", "atom": "O", "proton_affinity_kcal_per_mol": 211.7}

**COc1nc2ncnc(Cl)c2nc1CCO**

{"ion_formed": "COc1nc2[nH+]cnc(Cl)c2nc1CCO", "atom": "N", "proton_affinity_kcal_per_mol": 220.4}
{"ion_formed": "COc1nc2ncnc(Cl)c2[nH+]c1CCO", "atom": "N", "proton_affinity_kcal_per_mol": 217.9}
{"ion_formed": "COc1nc2nc[nH+]c(Cl)c2nc1CCO", "atom": "N", "proton_affinity_kcal_per_mol": 215.9}
{"ion_formed": "COc1[nH+]c2ncnc(Cl)c2nc1CCO", "atom": "N", "proton_affinity_kcal_per_mol": 211.6}